**Calculated isomers (gas phase, 298.15 K, from a machine-learned potential, ±2 kJ/mol)**

**C12H21NOSi**

isomer: ΔH relative to the lowest isomer listed (kJ/mol)
COc1ccc([C@@H](N)C[Si](C)(C)C)cc1: 0.0
COc1ccc(C[C@@H](N)[Si](C)(C)C)cc1: 16.2

**C10H12N2**

C=CC[C@@H]1N[C@H]1c1ccncc1: 188.1
NC/C=C/C=C/c1ccncc1: 126.3
Nc1ccc(N2C=CCC2)cc1: 81.8
NCC=C=Cc1ccc(N)cc1: 158.4
Cc1c[nH]c2cc(CN)ccc12: 0.0
CC#C[C@@H](N)Cc1ccncc1: 184.5